## Bond dissociation enthalpy by substituent (calculated, gas phase, 298.15 K, ±0.5 kcal/mol)

substituent: molecule; product; bond dissociation enthalpy (kcal/mol)
diazomethyl: CC(=O)OCCCCC=[N+]=[N-]; CC(=O)OCCC[CH]C=[N+]=[N-] + [H]; 74.2
vinyl: C=CCCCCOC(C)=O; C=C[CH]CCCOC(C)=O + [H]; 85.7
phenyl: CC(=O)OCCCCc1ccccc1; CC(=O)OCCC[CH]c1ccccc1 + [H]; 88.3
ethynyl: C#CCCCCOC(C)=O; C#C[CH]CCCOC(C)=O + [H]; 89.2
formyl: CC(=O)OCCCCC=O; CC(=O)OCCC[CH]C=O + [H]; 90.9
nitroamino: CC(=O)OCCCCN[N+](=O)[O-]; CC(=O)OCCC[CH]N[N+](=O)[O-] + [H]; 91.0
azido: CC(=O)OCCCCN=[N+]=[N-]; CC(=O)OCCC[CH]N=[N+]=[N-] + [H]; 91.2
amino: CC(=O)OCCCCN; CC(=O)OCCC[CH]N + [H]; 92.0
acetyl: CC(=O)CCCCOC(C)=O; CC(=O)[CH]CCCOC(C)=O + [H]; 92.2
methylthio: CSCCCCOC(C)=O; CS[CH]CCCOC(C)=O + [H]; 92.5
dimethylamino: CC(=O)OCCCCN(C)C; CC(=O)OCCC[CH]N(C)C + [H]; 92.6
mercapto: CC(=O)OCCCCS; CC(=O)OCCC[CH]S + [H]; 94.2
cyano: CC(=O)OCCCCC#N; CC(=O)OCCC[CH]C#N + [H]; 94.4
carboxy: CC(=O)OCCCCC(=O)O; CC(=O)OCCC[CH]C(=O)O + [H]; 94.6
methoxycarbonyl: COC(=O)CCCCOC(C)=O; COC(=O)[CH]CCCOC(C)=O + [H]; 94.6
acetamido: CC(=O)NCCCCOC(C)=O; CC(=O)N[CH]CCCOC(C)=O + [H]; 95.0
hydroxy: CC(=O)OCCCCO; CC(=O)OCCC[CH]O + [H]; 95.2
methoxy: COCCCCOC(C)=O; CO[CH]CCCOC(C)=O + [H]; 95.3
nitro: CC(=O)OCCCC[N+](=O)[O-]; CC(=O)OCCC[CH][N+](=O)[O-] + [H]; 96.6
carbamoyl: CC(=O)OCCCCC(N)=O; CC(=O)OCCC[CH]C(N)=O + [H]; 96.9
cyclopropyl: CC(=O)OCCCCC1CC1; CC(=O)OCCC[CH]C1CC1 + [H]; 97.0
chloro: CC(=O)OCCCCCl; CC(=O)OCCC[CH]Cl + [H]; 97.2
nitrooxy: CC(=O)OCCCCO[N+](=O)[O-]; CC(=O)OCCC[CH]O[N+](=O)[O-] + [H]; 98.2
hydroxymethyl: CC(=O)OCCCCCO; CC(=O)OCCC[CH]CO + [H]; 98.4
acetoxy: CC(=O)OCCCCOC(C)=O; CC(=O)O[CH]CCCOC(C)=O + [H]; 98.4
methyl: CCCCCOC(C)=O; C[CH]CCCOC(C)=O + [H]; 98.6
benzyl: CC(=O)OCCCCCc1ccccc1; CC(=O)OCCC[CH]Cc1ccccc1 + [H]; 98.8
bromo: CC(=O)OCCCCBr; CC(=O)OCCC[CH]Br + [H]; 98.8
dimethoxyphosphoryloxy: COP(=O)(OC)OCCCCOC(C)=O; COP(=O)(OC)O[CH]CCCOC(C)=O + [H]; 98.8
methylsulfonyloxy: CC(=O)OCCCCOS(C)(=O)=O; CC(=O)OCCC[CH]OS(C)(=O)=O + [H]; 98.9
ethyl: CCCCCCOC(C)=O; CC[CH]CCCOC(C)=O + [H]; 99.0
isopropyl: CC(=O)OCCCCC(C)C; CC(=O)OCCC[CH]C(C)C + [H]; 99.1
aminomethyl: CC(=O)OCCCCCN; CC(=O)OCCC[CH]CN + [H]; 99.2
tert-butyl: CC(=O)OCCCCC(C)(C)C; CC(=O)OCCC[CH]C(C)(C)C + [H]; 99.4
methylsulfonyl: CC(=O)OCCCCS(C)(=O)=O; CC(=O)OCCC[CH]S(C)(=O)=O + [H]; 99.5
fluoro: CC(=O)OCCCCF; CC(=O)OCCC[CH]F + [H]; 99.8
H: CCCCOC(C)=O; [CH2]CCCOC(C)=O + [H]; 101.5
trifluoromethyl: CC(=O)OCCCCC(F)(F)F; CC(=O)OCCC[CH]C(F)(F)F + [H]; 101.8

acetoxy: COC1CC(=O)N(OC(C)=O)C1; CO[C]1CC(=O)N(OC(C)=O)C1 + [H]; 94.1
aminomethyl: COC1CC(=O)N(CN)C1; CO[C]1CC(=O)N(CN)C1 + [H]; 94.9
vinyl: C=CN1CC(OC)CC1=O; C=CN1C[C](OC)CC1=O + [H]; 94.9
methyl: COC1CC(=O)N(C)C1; CO[C]1CC(=O)N(C)C1 + [H]; 94.9
H: COC1CNC(=O)C1; CO[C]1CNC(=O)C1 + [H]; 94.9
dimethylamino: COC1CC(=O)N(N(C)C)C1; CO[C]1CC(=O)N(N(C)C)C1 + [H]; 95.0
ethyl: CCN1CC(OC)CC1=O; CCN1C[C](OC)CC1=O + [H]; 95.0
ethynyl: C#CN1CC(OC)CC1=O; C#CN1C[C](OC)CC1=O + [H]; 95.0
isopropyl: COC1CC(=O)N(C(C)C)C1; CO[C]1CC(=O)N(C(C)C)C1 + [H]; 95.1
benzyl: COC1CC(=O)N(Cc2ccccc2)C1; CO[C]1CC(=O)N(Cc2ccccc2)C1 + [H]; 95.1
phenyl: COC1CC(=O)N(c2ccccc2)C1; CO[C]1CC(=O)N(c2ccccc2)C1 + [H]; 95.1
tert-butyl: COC1CC(=O)N(C(C)(C)C)C1; CO[C]1CC(=O)N(C(C)(C)C)C1 + [H]; 95.1
methylthio: COC1CC(=O)N(SC)C1; CO[C]1CC(=O)N(SC)C1 + [H]; 95.2
mercapto: COC1CC(=O)N(S)C1; CO[C]1CC(=O)N(S)C1 + [H]; 95.2
cyclopropyl: COC1CC(=O)N(C2CC2)C1; CO[C]1CC(=O)N(C2CC2)C1 + [H]; 95.2
hydroxymethyl: COC1CC(=O)N(CO)C1; CO[C]1CC(=O)N(CO)C1 + [H]; 95.2
trifluoromethyl: COC1CC(=O)N(C(F)(F)F)C1; CO[C]1CC(=O)N(C(F)(F)F)C1 + [H]; 95.2
amino: COC1CC(=O)N(N)C1; CO[C]1CC(=O)N(N)C1 + [H]; 95.3
cyano: COC1CC(=O)N(C#N)C1; CO[C]1CC(=O)N(C#N)C1 + [H]; 95.4
bromo: COC1CC(=O)N(Br)C1; CO[C]1CC(=O)N(Br)C1 + [H]; 95.4
hydroxy: COC1CC(=O)N(O)C1; CO[C]1CC(=O)N(O)C1 + [H]; 95.4
chloro: COC1CC(=O)N(Cl)C1; CO[C]1CC(=O)N(Cl)C1 + [H]; 95.4
methoxycarbonyl: COC(=O)N1CC(OC)CC1=O; CO[C]1CC(=O)N(C(=O)OC)C1 + [H]; 95.6
methoxy: COC1CC(=O)N(OC)C1; CO[C]1CC(=O)N(OC)C1 + [H]; 95.6
formyl: COC1CC(=O)N(C=O)C1; CO[C]1CC(=O)N(C=O)C1 + [H]; 95.6
carbamoyl: COC1CC(=O)N(C(N)=O)C1; CO[C]1CC(=O)N(C(N)=O)C1 + [H]; 95.7
acetyl: COC1CC(=O)N(C(C)=O)C1; CO[C]1CC(=O)N(C(C)=O)C1 + [H]; 95.7
acetamido: COC1CC(=O)N(NC(C)=O)C1; CO[C]1CC(=O)N(NC(C)=O)C1 + [H]; 95.7
nitro: COC1CC(=O)N([N+](=O)[O-])C1; CO[C]1CC(=O)N([N+](=O)[O-])C1 + [H]; 95.8
carboxy: COC1CC(=O)N(C(=O)O)C1; CO[C]1CC(=O)N(C(=O)O)C1 + [H]; 95.8
fluoro: COC1CC(=O)N(F)C1; CO[C]1CC(=O)N(F)C1 + [H]; 95.9
methylsulfonyl: COC1CC(=O)N(S(C)(=O)=O)C1; CO[C]1CC(=O)N(S(C)(=O)=O)C1 + [H]; 96.1

methylthio: CSC1CN(Cc2ccccc2)CCO1; CSC1CN(Cc2ccccc2)[CH]CO1 + [H]; 92.4
methoxy: COC1CN(Cc2ccccc2)CCO1; COC1CN(Cc2ccccc2)[CH]CO1 + [H]; 92.9
bromo: BrC1CN(Cc2ccccc2)CCO1; BrC1CN(Cc2ccccc2)[CH]CO1 + [H]; 93.0
tert-butyl: CC(C)(C)C1CN(Cc2ccccc2)CCO1; CC(C)(C)C1CN(Cc2ccccc2)[CH]CO1 + [H]; 93.0
isopropyl: CC(C)C1CN(Cc2ccccc2)CCO1; CC(C)C1CN(Cc2ccccc2)[CH]CO1 + [H]; 93.2
aminomethyl: NCC1CN(Cc2ccccc2)CCO1; NCC1CN(Cc2ccccc2)[CH]CO1 + [H]; 93.2
hydroxymethyl: OCC1CN(Cc2ccccc2)CCO1; OCC1CN(Cc2ccccc2)[CH]CO1 + [H]; 93.3
trifluoromethyl: FC(F)(F)C1CN(Cc2ccccc2)CCO1; FC(F)(F)C1CN(Cc2ccccc2)[CH]CO1 + [H]; 93.3
acetyl: CC(=O)C1CN(Cc2ccccc2)CCO1; CC(=O)C1CN(Cc2ccccc2)[CH]CO1 + [H]; 93.4
carbamoyl: NC(=O)C1CN(Cc2ccccc2)CCO1; NC(=O)C1CN(Cc2ccccc2)[CH]CO1 + [H]; 93.4
ethynyl: C#CC1CN(Cc2ccccc2)CCO1; C#CC1CN(Cc2ccccc2)[CH]CO1 + [H]; 93.5
cyano: N#CC1CN(Cc2ccccc2)CCO1; N#CC1CN(Cc2ccccc2)[CH]CO1 + [H]; 93.5
methylsulfonyl: CS(=O)(=O)C1CN(Cc2ccccc2)CCO1; CS(=O)(=O)C1CN(Cc2ccccc2)[CH]CO1 + [H]; 93.5
fluoro: FC1CN(Cc2ccccc2)CCO1; FC1CN(Cc2ccccc2)[CH]CO1 + [H]; 93.6
mercapto: SC1CN(Cc2ccccc2)CCO1; SC1CN(Cc2ccccc2)[CH]CO1 + [H]; 93.6
dimethylamino: CN(C)C1CN(Cc2ccccc2)CCO1; CN(C)C1CN(Cc2ccccc2)[CH]CO1 + [H]; 93.7
H: c1ccc(CN2CCOCC2)cc1; [CH]1COCCN1Cc1ccccc1 + [H]; 93.7
cyclopropyl: c1ccc(CN2CCOC(C3CC3)C2)cc1; [CH]1COC(C2CC2)CN1Cc1ccccc1 + [H]; 93.7
acetamido: CC(=O)NC1CN(Cc2ccccc2)CCO1; CC(=O)NC1CN(Cc2ccccc2)[CH]CO1 + [H]; 94.0
amino: NC1CN(Cc2ccccc2)CCO1; NC1CN(Cc2ccccc2)[CH]CO1 + [H]; 94.0
methoxycarbonyl: COC(=O)C1CN(Cc2ccccc2)CCO1; COC(=O)C1CN(Cc2ccccc2)[CH]CO1 + [H]; 94.0
methyl: CC1CN(Cc2ccccc2)CCO1; CC1CN(Cc2ccccc2)[CH]CO1 + [H]; 94.2
ethyl: CCC1CN(Cc2ccccc2)CCO1; CCC1CN(Cc2ccccc2)[CH]CO1 + [H]; 94.2
formyl: O=CC1CN(Cc2ccccc2)CCO1; O=CC1CN(Cc2ccccc2)[CH]CO1 + [H]; 94.4
nitro: O=[N+]([O-])C1CN(Cc2ccccc2)CCO1; O=[N+]([O-])C1CN(Cc2ccccc2)[CH]CO1 + [H]; 94.5
acetoxy: CC(=O)OC1CN(Cc2ccccc2)CCO1; CC(=O)OC1CN(Cc2ccccc2)[CH]CO1 + [H]; 94.6
hydroxy: OC1CN(Cc2ccccc2)CCO1; OC1CN(Cc2ccccc2)[CH]CO1 + [H]; 94.6
vinyl: C=CC1CN(Cc2ccccc2)CCO1; C=CC1CN(Cc2ccccc2)[CH]CO1 + [H]; 95.0
carboxy: O=C(O)C1CN(Cc2ccccc2)CCO1; O=C(O)C1CN(Cc2ccccc2)[CH]CO1 + [H]; 95.7
chloro: ClC1CN(Cc2ccccc2)CCO1; ClC1CN(Cc2ccccc2)[CH]CO1 + [H]; 96.1